Bond dissociation enthalpies, calculated (isolated molecules, 298.15 K, machine-learned potential, ±0.03 eV):

**CC(CS(C)(=O)=O)OC(=O)C[Si](C)(C)C**

bond	radicals formed	bond dissociation enthalpy (eV)
C-S	CC(C[S](=O)=O)OC(=O)C[Si](C)(C)C + [CH3]	3.156
C-S	[CH2]C(C)OC(=O)C[Si](C)(C)C + C[S](=O)=O	3.172
C-O	C[CH]CS(C)(=O)=O + C[Si](C)(C)CC([O])=O	3.811
C-C	[CH3] + C[Si](C)(C)CC(=O)O[CH]CS(C)(=O)=O	3.889
C-Si	[CH2]C(=O)OC(C)CS(C)(=O)=O + C[Si](C)C	3.981
C-C	C[CH]OC(=O)C[Si](C)(C)C + [CH2]S(C)(=O)=O	4.003
C-Si	CC(CS(C)(=O)=O)OC(=O)C[Si](C)C + [CH3]	4.040
C-C	CC(CS(C)(=O)=O)O[C]=O + [CH2][Si](C)(C)C	4.173
C-H	CC(CS(C)(=O)=O)OC(=O)[CH][Si](C)(C)C + [H]	4.207
C-H	C[C](CS(C)(=O)=O)OC(=O)C[Si](C)(C)C + [H]	4.229
C-H	CC([CH]S(C)(=O)=O)OC(=O)C[Si](C)(C)C + [H]	4.360
C-O	CC([O])CS(C)(=O)=O + C[Si](C)(C)C[C]=O	4.397
C-H	[CH2][Si](C)(C)CC(=O)OC(C)CS(C)(=O)=O + [H]	4.404
C-H	[CH2]C(CS(C)(=O)=O)OC(=O)C[Si](C)(C)C + [H]	4.491
C-H	[CH2]S(=O)(=O)CC(C)OC(=O)C[Si](C)(C)C + [H]	4.500

**CC(CS(C)(=O)=O)OC(=O)Cc1ccc(F)cc1**

bond	radicals formed	bond dissociation enthalpy (eV)
C-S	CC(C[S](=O)=O)OC(=O)Cc1ccc(F)cc1 + [CH3]	3.158
C-S	[CH2]C(C)OC(=O)Cc1ccc(F)cc1 + C[S](=O)=O	3.190
C-C	CC(CS(C)(=O)=O)O[C]=O + [CH2]c1ccc(F)cc1	3.585
C-H	CC(CS(C)(=O)=O)OC(=O)[CH]c1ccc(F)cc1 + [H]	3.712
C-O	C[CH]CS(C)(=O)=O + [O]C(=O)Cc1ccc(F)cc1	3.882
C-C	[CH3] + CS(=O)(=O)C[CH]OC(=O)Cc1ccc(F)cc1	3.918
C-C	C[CH]OC(=O)Cc1ccc(F)cc1 + [CH2]S(C)(=O)=O	4.034
C-H	C[C](CS(C)(=O)=O)OC(=O)Cc1ccc(F)cc1 + [H]	4.241
C-C	[CH2]C(=O)OC(C)CS(C)(=O)=O + Fc1cc[c]cc1	4.371
C-O	CC([O])CS(C)(=O)=O + O=[C]Cc1ccc(F)cc1	4.432
C-H	CC([CH]S(C)(=O)=O)OC(=O)Cc1ccc(F)cc1 + [H]	4.435
C-H	[CH2]C(CS(C)(=O)=O)OC(=O)Cc1ccc(F)cc1 + [H]	4.494
C-H	[CH2]S(=O)(=O)CC(C)OC(=O)Cc1ccc(F)cc1 + [H]	4.535
C-H	CC(CS(C)(=O)=O)OC(=O)Cc1[c]cc(F)cc1 + [H]	4.904
C-H	CC(CS(C)(=O)=O)OC(=O)Cc1c[c]c(F)cc1 + [H]	4.988
C-F	CC(CS(C)(=O)=O)OC(=O)Cc1cc[c]cc1 + [F]	5.494

**CC(CS(C)=O)OC(=O)CB(O)O**

bond	radicals formed	bond dissociation enthalpy (eV)
C-S	[CH2]C(C)OC(=O)CB(O)O + C[S]=O	2.454
C-S	CC(C[S]=O)OC(=O)CB(O)O + [CH3]	2.481
C-C	[CH3] + CS(=O)C[CH]OC(=O)CB(O)O	3.773
C-C	C[CH]OC(=O)CB(O)O + [CH2]S(C)=O	3.936
C-O	C[CH]CS(C)=O + [O]C(=O)CB(O)O	3.977
C-H	C[C](CS(C)=O)OC(=O)CB(O)O + [H]	4.174
C-H	CC(CS(C)=O)OC(=O)[CH]B(O)O + [H]	4.181
C-C	CC(CS(C)=O)O[C]=O + [CH2]B(O)O	4.186
C-H	CC([CH]S(C)=O)OC(=O)CB(O)O + [H]	4.300
C-H	[CH2]S(=O)CC(C)OC(=O)CB(O)O + [H]	4.420
C-H	[CH2]C(CS(C)=O)OC(=O)CB(O)O + [H]	4.473
C-O	CC([O])CS(C)=O + O=[C]CB(O)O	4.529
C-B	[CH2]C(=O)OC(C)CS(C)=O + O[B]O	4.652
O-H	CC(CS(C)=O)OC(=O)CB([O])O + [H]	5.031
B-O	CC(CS(C)=O)OC(=O)C[B]O + [OH]	6.476

**CC(CS(C)=O)OC(=O)CCC(=O)O**

bond	radicals formed	bond dissociation enthalpy (eV)
C-S	CC(C[S]=O)OC(=O)CCC(=O)O + [CH3]	2.439
C-S	[CH2]C(C)OC(=O)CCC(=O)O + C[S]=O	2.452
C-C	[CH2]C(=O)OC(C)CS(C)=O + [CH2]C(=O)O	3.719
C-C	[CH3] + CS(=O)C[CH]OC(=O)CCC(=O)O	3.828
C-C	C[CH]OC(=O)CCC(=O)O + [CH2]S(C)=O	3.934
C-O	C[CH]CS(C)=O + [O]C(=O)CCC(=O)O	3.966
C-H	C[C](CS(C)=O)OC(=O)CCC(=O)O + [H]	4.105
C-H	CC(CS(C)=O)OC(=O)[CH]CC(=O)O + [H]	4.140
C-H	CC(CS(C)=O)OC(=O)C[CH]C(=O)O + [H]	4.195
C-C	CC(CS(C)=O)O[C]=O + [CH2]CC(=O)O	4.196
C-C	[CH2]CC(=O)OC(C)CS(C)=O + O=[C]O	4.214
C-H	CC([CH]S(C)=O)OC(=O)CCC(=O)O + [H]	4.225
C-H	[CH2]C(CS(C)=O)OC(=O)CCC(=O)O + [H]	4.473
C-H	[CH2]S(=O)CC(C)OC(=O)CCC(=O)O + [H]	4.487
C-O	CC([O])CS(C)=O + O=[C]CCC(=O)O	4.507
C-O	CC(CS(C)=O)OC(=O)CC[C]=O + [OH]	4.844
O-H	CC(CS(C)=O)OC(=O)CCC([O])=O + [H]	4.903

**CC(CS(C)=O)OC(=O)Cc1ccc(F)cc1**

bond	radicals formed	bond dissociation enthalpy (eV)
C-S	CC(C[S]=O)OC(=O)Cc1ccc(F)cc1 + [CH3]	2.388
C-S	[CH2]C(C)OC(=O)Cc1ccc(F)cc1 + C[S]=O	2.401
C-C	CC(CS(C)=O)O[C]=O + [CH2]c1ccc(F)cc1	3.548
C-H	CC(CS(C)=O)OC(=O)[CH]c1ccc(F)cc1 + [H]	3.749
C-C	[CH3] + CS(=O)C[CH]OC(=O)Cc1ccc(F)cc1	3.826
C-O	C[CH]CS(C)=O + [O]C(=O)Cc1ccc(F)cc1	3.872
C-C	C[CH]OC(=O)Cc1ccc(F)cc1 + [CH2]S(C)=O	3.889
C-H	C[C](CS(C)=O)OC(=O)Cc1ccc(F)cc1 + [H]	4.181
C-H	CC([CH]S(C)=O)OC(=O)Cc1ccc(F)cc1 + [H]	4.333
C-C	[CH2]C(=O)OC(C)CS(C)=O + Fc1cc[c]cc1	4.345
C-H	[CH2]S(=O)CC(C)OC(=O)Cc1ccc(F)cc1 + [H]	4.393
C-O	CC([O])CS(C)=O + O=[C]Cc1ccc(F)cc1	4.415
C-H	[CH2]C(CS(C)=O)OC(=O)Cc1ccc(F)cc1 + [H]	4.472
C-H	CC(CS(C)=O)OC(=O)Cc1[c]cc(F)cc1 + [H]	4.890
C-H	CC(CS(C)=O)OC(=O)Cc1c[c]c(F)cc1 + [H]	4.989
C-F	CC(CS(C)=O)OC(=O)Cc1cc[c]cc1 + [F]	5.498

**CC(CS)OC(=O)CCCO**

bond	radicals formed	bond dissociation enthalpy (eV)
C-S	[CH2]C(C)OC(=O)CCCO + [SH]	3.268
C-C	C[CH]OC(=O)CCCO + [CH2]S	3.596
S-H	CC(C[S])OC(=O)CCCO + [H]	3.751
C-C	[CH2]C(=O)OC(C)CS + [CH2]CO	3.780
C-C	[CH2]CC(=O)OC(C)CS + [CH2]O	3.791
C-O	C[CH]CS + [O]C(=O)CCCO	3.898
C-C	[CH3] + O=C(CCCO)O[CH]CS	3.918
C-H	CC(CS)OC(=O)CC[CH]O + [H]	4.051
C-C	CC(CS)O[C]=O + [CH2]CCO	4.099
C-H	CC(CS)OC(=O)[CH]CCO + [H]	4.124
C-O	[CH2]CCC(=O)OC(C)CS + [OH]	4.130
C-H	CC([CH]S)OC(=O)CCCO + [H]	4.174
C-H	C[C](CS)OC(=O)CCCO + [H]	4.241
C-H	CC(CS)OC(=O)C[CH]CO + [H]	4.283
C-O	CC([O])CS + O=[C]CCCO	4.382
C-H	[CH2]C(CS)OC(=O)CCCO + [H]	4.478
O-H	CC(CS)OC(=O)CCC[O] + [H]	4.597

**CC(CS)OC(=O)COC(F)(F)F**

bond	radicals formed	bond dissociation enthalpy (eV)
C-S	[CH2]C(C)OC(=O)COC(F)(F)F + [SH]	3.289
C-C	C[CH]OC(=O)COC(F)(F)F + [CH2]S	3.621
S-H	CC(C[S])OC(=O)COC(F)(F)F + [H]	3.780
C-C	CC(CS)O[C]=O + [CH2]OC(F)(F)F	3.865
C-C	[CH3] + O=C(COC(F)(F)F)O[CH]CS	3.894
C-O	[CH2]C(=O)OC(C)CS + [O]C(F)(F)F	3.905
C-O	C[CH]CS + [O]C(=O)COC(F)(F)F	3.986
C-H	CC(CS)OC(=O)[CH]OC(F)(F)F + [H]	4.024
C-H	CC([CH]S)OC(=O)COC(F)(F)F + [H]	4.030
C-H	C[C](CS)OC(=O)COC(F)(F)F + [H]	4.257
C-O	CC([O])CS + O=[C]COC(F)(F)F	4.370
C-H	[CH2]C(CS)OC(=O)COC(F)(F)F + [H]	4.476
C-O	CC(CS)OC(=O)C[O] + F[C](F)F	4.500
C-F	CC(CS)OC(=O)CO[C](F)F + [F]	5.551

**CC(CS)OC(=O)Cc1ccccc1**

bond	radicals formed	bond dissociation enthalpy (eV)
C-S	[CH2]C(C)OC(=O)Cc1ccccc1 + [SH]	3.351
C-C	CC(CS)O[C]=O + [CH2]c1ccccc1	3.554
C-C	C[CH]OC(=O)Cc1ccccc1 + [CH2]S	3.677
C-H	CC(CS)OC(=O)[CH]c1ccccc1 + [H]	3.716
S-H	CC(C[S])OC(=O)Cc1ccccc1 + [H]	3.843
C-C	[CH3] + O=C(Cc1ccccc1)O[CH]CS	3.895
C-O	C[CH]CS + [O]C(=O)Cc1ccccc1	3.951
C-H	CC([CH]S)OC(=O)Cc1ccccc1 + [H]	4.100
C-H	C[C](CS)OC(=O)Cc1ccccc1 + [H]	4.237
C-C	[CH2]C(=O)OC(C)CS + [c]1ccccc1	4.332
C-O	CC([O])CS + O=[C]Cc1ccccc1	4.434
C-H	[CH2]C(CS)OC(=O)Cc1ccccc1 + [H]	4.483
C-H	CC(CS)OC(=O)Cc1c[c]ccc1 + [H]	4.890
C-H	CC(CS)OC(=O)Cc1[c]cccc1 + [H]	4.899
C-H	CC(CS)OC(=O)Cc1cc[c]cc1 + [H]	4.903